**Reaction energies, calculated (isolated molecules, 298.15 K, ±3 kJ/mol)**

reaction: type; ΔH (kJ/mol)
- CSC1NC(=O)C1OC(F)(F)F + OO ⇌ CS(=O)C1NC(=O)C1OC(F)(F)F + O: oxidation of the sulfur atom with hydrogen peroxide; -209.2
- CSC1NC(=O)C1OC(F)(F)F + ClCl ⇌ O=C1NC(SCCl)C1OC(F)(F)F + Cl: chlorination of a saturated carbon; -111.5
- CSC1NC(=O)C1OC(F)(F)F + ClCl ⇌ CSC1(Cl)NC(=O)C1OC(F)(F)F + Cl: chlorination of a saturated carbon; -119.0